Calculated geometry (gas phase, Å, at the energy minimum)

20
C5H9N3O3
H -2.014 1.423 -0.779
C -0.662 -0.822 0.007
H 0.513 -2.424 0.924
N -0.236 0.546 -0.212
C 1.109 0.718 -0.016
H -1.661 -0.871 0.434
H 2.251 -0.303 1.512
H -0.648 -1.396 -0.922
H -0.558 2.429 -0.911
O -1.038 -1.774 2.741
C 0.400 -1.347 0.976
N -0.089 -1.092 2.385
O 0.462 -0.242 3.061
H 2.250 -1.074 -0.081
H -1.621 1.382 -3.014
C -0.968 1.433 -1.080
C 1.640 -0.541 0.649
O 1.752 1.690 -0.347
H -0.003 1.286 -2.865
N -0.878 0.979 -2.461
SMILES: NCN1C[C@H]([N+](=O)[O-])CC1=O

34
C9H14N6O3SSi
H -1.497 0.429 2.603
H -0.462 -3.681 3.456
N -1.825 -1.754 -2.163
C 1.029 1.666 -2.493
C 1.274 -1.190 2.042
C -1.215 0.542 -2.793
O -1.900 0.256 -3.968
O 1.971 2.192 -3.051
H 2.926 3.875 -1.600
C -0.739 -3.515 2.414
O 2.320 3.423 1.473
N 3.014 4.041 0.475
H 1.902 -1.791 1.385
H -2.089 -0.690 -3.973
H -1.639 1.442 -2.339
N 1.399 2.541 0.960
H -1.780 -3.823 2.299
H -1.329 -0.626 4.006
C 2.549 3.569 -0.643
H 1.656 -1.292 3.059
C 1.528 2.624 -0.337
N -0.886 -0.424 -0.532
H 0.131 1.189 -0.689
S -1.733 -2.744 -0.851
H 1.371 -0.143 1.752
C -1.332 -0.594 -1.805
H 0.357 0.744 -4.125
Si -0.502 -1.724 1.964
N 0.719 1.874 -1.162
H -2.651 -0.886 2.864
H -0.119 -4.169 1.800
C -1.032 -1.548 0.151
C -1.603 -0.599 2.950
N 0.188 0.785 -3.133
SMILES: C[Si](C)(C)c1nc([C@H](O)NC(=O)Nc2cnon2)ns1